## Calculated conformers (isolated molecules, atoms numbered as in the SMILES, hydrogens last, ±0.1 kcal/mol)

### N#CC[C@@H](Nc1ccccc1)C(=O)O

conformer: shape | energy above the lowest (kcal/mol)
1: C2-C3-C4-N5 -67°; C3-C4-N5-C6 -90°; C4-N5-C6-C7 -165°; C3-C4-C12-O13 -130°; C4-C12-O14-H24 -179° | 0.00
2: C2-C3-C4-N5 58°; C3-C4-N5-C6 45°; C4-N5-C6-C7 43°; C3-C4-C12-O13 25°; C4-C12-O14-H24 8° | 0.08
3: C2-C3-C4-N5 -63°; C3-C4-N5-C6 -59°; C4-N5-C6-C7 157°; C3-C4-C12-O13 -114°; C4-C12-O14-H24 -177° | 0.23
4: C2-C3-C4-N5 -50°; C3-C4-N5-C6 -73°; C4-N5-C6-C7 121°; C3-C4-C12-O13 32°; C4-C12-O14-H24 5° | 0.50
5: C2-C3-C4-N5 -50°; C3-C4-N5-C6 -140°; C4-N5-C6-C7 -31°; C3-C4-C12-O13 63°; C4-C12-O14-H24 1° | 1.44

### N#CCN[C@@H](C(=O)O)c1ccc(C#N)cc1

1: C2-C3-N4-C5 55°; C3-N4-C5-C6 67°; N4-C5-C6-O7 10°; C5-C6-O8-H21 -179°; N4-C5-C9-C10 129° | 0.00
2: C2-C3-N4-C5 -62°; C3-N4-C5-C6 -169°; N4-C5-C6-O7 31°; C5-C6-O8-H21 -176°; N4-C5-C9-C10 113° | 0.03
3: C2-C3-N4-C5 -55°; C3-N4-C5-C6 174°; N4-C5-C6-O7 135°; C5-C6-O8-H21 -179°; N4-C5-C9-C10 -53° | 0.40
4: C2-C3-N4-C5 -51°; C3-N4-C5-C6 87°; N4-C5-C6-O7 28°; C5-C6-O8-H21 -179°; N4-C5-C9-C10 118° | 1.15
5: C2-C3-N4-C5 -180°; C3-N4-C5-C6 158°; N4-C5-C6-O7 -10°; C5-C6-O8-H21 178°; N4-C5-C9-C10 143° | 1.20